**Computed tautomers (gas phase, 298.15 K, machine-learned potential, ±3 kJ/mol)**

tautomer A: tautomer B | ΔH (A to B) (kJ/mol) | ΔG (A to B) (kJ/mol) | B at equilibrium (%)
NCCOC(=O)c1cccc(C(N)=O)c1: N=C(O)c1cccc(C(=O)OCCN)c1 | 49 | 50 | <1
CC(=O)Oc1cccc(NC(=O)CS(C)(=O)=O)c1: C=C(O)Oc1cccc(N=C(O)CS(C)(=O)=O)c1 | 154 | 161 | <1
CC(=O)Oc1cccc(NC(=O)CS(C)(=O)=O)c1: CC(=O)Oc1cccc(N=C(O)CS(C)(=O)=O)c1 | 55 | 55 | <1
CC(=O)Oc1cccc(NC(=O)CS(C)(=O)=O)c1: CC(=O)Oc1cccc(NC(O)=CS(C)(=O)=O)c1 | 63 | 64 | <1
CC(=O)Oc1cccc(NC(=O)CS(C)(=O)=O)c1: C=C(O)Oc1cccc(NC(O)=CS(C)(=O)=O)c1 | 164 | 168 | <1
CSc1ccc2c(C(=O)O)c[nH]c2c1: CSc1ccc2c(c1)N=CC2C(=O)O | 68 | 69 | <1
CSc1ccc2c(C(=O)O)c[nH]c2c1: CSc1ccc2c(c1)N=CC2=C(O)O | 119 | 118 | <1
COC(CCC(=O)O)=NCB(O)O: COC(CC=C(O)O)=NCB(O)O | 100 | 103 | <1
C#CCOC(=O)CCc1ccccc1: C#CCOC(O)=CCc1ccccc1 | 108 | 108 | <1
COC(=O)c1cccc(C(=O)CC(C)C)c1: COC(=O)c1cccc(C(O)=CC(C)C)c1 | 47 | 46 | <1